**Geometry, computed (isolated molecules, Å, at the energy minimum)**

O/N=C/[C@H]1C[C@@H](COc2cccc3c2NCC3)C[C@H]2CCC[C@@H]2C1, C20H28N2O2:

52
O/N=C/[C@H]1C[C@@H](COc2cccc3c2NCC3)C[C@H]2CCC[C@@H]2C1 C20H28N2O2
O 2.6078 3.2210 -3.4566
N 1.5914 2.2944 -3.1594
C 1.0491 2.5671 -2.0414
C -0.0634 1.7137 -1.5223
C 0.4194 1.0029 -0.2504
C -0.6728 0.3299 0.5890
C -0.1199 -0.9009 1.2831
O 0.3052 -1.8170 0.2882
C 0.9305 -2.9528 0.7143
C 1.0692 -3.3615 2.0376
C 1.7219 -4.5604 2.3402
C 2.2399 -5.3689 1.3335
C 2.0898 -4.9613 0.0155
C 1.4529 -3.7664 -0.2884
N 1.4689 -3.5071 -1.6620
C 1.7091 -4.8056 -2.3118
C 2.5663 -5.5620 -1.2846
C -1.2383 1.2792 1.6466
C -2.0919 2.4120 1.1010
C -2.5013 3.4325 2.1693
C -2.8372 4.7319 1.4012
C -2.4667 4.4460 -0.0639
C -1.4820 3.2772 -0.0087
C -1.3383 2.5589 -1.3451
H 2.9347 2.9019 -4.3001
H 1.3948 3.4219 -1.4597
H -0.2602 0.9589 -2.2858
H 0.9492 1.7179 0.3877
H 1.1540 0.2577 -0.5562
H -1.4822 -0.0098 -0.0663
H -0.8889 -1.3628 1.9094
H 0.7286 -0.6302 1.9225
H 0.6694 -2.7600 2.8401
H 1.8148 -4.8583 3.3748
H 2.7409 -6.2958 1.5758
H 0.6792 -2.9808 -2.0026
H 2.2075 -4.6725 -3.2685
H 0.7687 -5.3437 -2.4723
H 3.6252 -5.3376 -1.4331
H 2.4343 -6.6399 -1.3459
H -0.3996 1.7032 2.2106
H -1.8392 0.7130 2.3654
H -3.0025 1.9742 0.6713
H -1.6597 3.5983 2.8451
H -3.3316 3.0750 2.7773
H -3.8856 5.0063 1.5017
H -2.2532 5.5653 1.7894
H -3.3500 4.1234 -0.6217
H -2.0579 5.3142 -0.5801
H -0.5090 3.6552 0.3314
H -1.3778 3.2854 -2.1605
H -2.2139 1.9168 -1.4744

Rotational constants (GHz): 0.359, 0.111, 0.090

O/N=C/[C@H]1C[C@@H](COc2cccc3c2NCC3)C[C@@H]2CCC[C@@H]2C1, C20H28N2O2:

52
O/N=C/[C@H]1C[C@@H](COc2cccc3c2NCC3)C[C@@H]2CCC[C@@H]2C1 C20H28N2O2
O -4.0721 4.8128 1.0937
N -3.1305 3.7709 1.0178
C -1.9509 4.2425 0.9549
C -0.7502 3.3510 0.8380
C -1.1314 1.8803 0.9795
C 0.0160 0.8798 0.8444
C -0.5665 -0.5058 1.0614
O 0.5028 -1.4331 1.1600
C 0.1693 -2.7542 1.2243
C -1.1229 -3.2683 1.2898
C -1.3298 -4.6492 1.3626
C -0.2580 -5.5358 1.3769
C 1.0283 -5.0174 1.3244
C 1.2376 -3.6483 1.2404
N 2.5982 -3.3386 1.1340
C 3.3135 -4.5188 1.6473
C 2.3814 -5.6842 1.2815
C 0.7529 0.9354 -0.5062
C -0.1081 1.3798 -1.6832
C 0.6089 1.1669 -3.0268
C 0.0488 2.2527 -3.9384
C 0.0060 3.4570 -3.0048
C -0.5196 2.8923 -1.6760
C -0.0172 3.6862 -0.4777
H -4.9021 4.3355 1.1536
H -1.8002 5.3213 0.9611
H -0.0850 3.6220 1.6655
H -1.9045 1.6466 0.2446
H -1.6059 1.7456 1.9536
H 0.7372 1.0530 1.6488
H -1.1662 -0.5364 1.9762
H -1.2125 -0.7778 0.2188
H -1.9749 -2.6057 1.2944
H -2.3423 -5.0230 1.4145
H -0.4272 -6.6021 1.4354
H 2.8580 -2.4551 1.5453
H 3.4236 -4.4665 2.7359
H 4.2989 -4.6012 1.1958
H 2.5927 -6.0375 0.2693
H 2.4790 -6.5256 1.9637
H 1.1544 -0.0584 -0.7156
H 1.6231 1.5898 -0.4358
H -1.0223 0.7792 -1.6891
H 0.4765 0.1553 -3.4088
H 1.6828 1.3285 -2.8936
H -0.9634 1.9905 -4.2557
H 0.6475 2.4186 -4.8328
H 1.0224 3.8371 -2.8624
H -0.6039 4.2815 -3.3729
H -1.6118 2.9517 -1.6865
H -0.1348 4.7537 -0.6852
H 1.0541 3.5256 -0.3559

Rotational constants (GHz): 0.402, 0.103, 0.092

O/N=C/[C@H]1C[C@H](COc2cccnn2)N1, C9H12N4O2:

27
O/N=C/[C@H]1C[C@H](COc2cccnn2)N1 C9H12N4O2
O 1.8643 4.3433 0.8389
N 1.4892 3.0917 1.3445
C 0.2676 3.0907 1.6968
C -0.3469 1.8482 2.2533
C -1.2591 1.1185 1.2350
C -0.0722 0.1584 1.0310
C -0.3505 -1.3220 1.0942
O -1.1052 -1.7618 -0.0464
C -0.4315 -1.9950 -1.1834
C -1.1907 -2.4394 -2.2800
C -0.5011 -2.6858 -3.4339
C 0.8864 -2.4757 -3.4183
N 1.5456 -2.0533 -2.3555
N 0.8735 -1.8058 -1.2195
N 0.5335 0.6651 2.2857
H 2.7861 4.2078 0.6097
H -0.3413 3.9869 1.5928
H -0.8059 2.0832 3.2155
H -1.5928 1.6929 0.3756
H -2.1081 0.6337 1.7117
H 0.5104 0.3967 0.1398
H -0.9837 -1.5420 1.9501
H 0.5787 -1.8838 1.1671
H -2.2574 -2.5708 -2.1808
H -0.9961 -3.0310 -4.3296
H 1.4930 -2.6528 -4.2948
H 1.5143 0.9021 2.2007

Rotational constants (GHz): 1.136, 0.281, 0.247

O/N=C/[C@H]1C[C@H](Cc2ccccn2)C[C@@H](O)NO1, C12H17N3O3:

35
O/N=C/[C@H]1C[C@H](Cc2ccccn2)C[C@@H](O)NO1 C12H17N3O3
O 3.1923 0.3204 -1.2087
N 1.9305 -0.2440 -1.0160
C 1.2157 -0.1574 -2.0640
C -0.1791 -0.7106 -2.0554
C -0.6625 -1.1298 -0.6776
C -1.1427 0.0595 0.1625
C -0.9299 -0.2073 1.6610
C 0.5314 -0.2751 1.9999
C 1.2758 0.8986 2.1428
C 2.6403 0.8145 2.3644
C 3.2257 -0.4455 2.4342
C 2.4052 -1.5569 2.2966
N 1.0870 -1.4881 2.0895
C -2.6173 0.3556 -0.1140
C -2.9414 0.8671 -1.5127
O -2.5944 2.2267 -1.6754
N -2.3520 0.0241 -2.5465
O -0.9562 0.3640 -2.5984
H 3.5938 0.2064 -0.3422
H 1.5877 0.3206 -2.9668
H -0.2335 -1.5570 -2.7479
H 0.1503 -1.6515 -0.1753
H -1.4841 -1.8371 -0.7913
H -0.5454 0.9405 -0.0931
H -1.4021 -1.1496 1.9420
H -1.4013 0.5947 2.2332
H 0.7830 1.8589 2.0744
H 3.2352 1.7096 2.4835
H 4.2841 -0.5679 2.6139
H 2.8210 -2.5545 2.3592
H -2.9848 1.1098 0.5838
H -3.1905 -0.5593 0.0585
H -4.0192 0.8113 -1.6713
H -1.6397 2.2413 -1.8003
H -2.6826 0.3681 -3.4426

Rotational constants (GHz): 0.737, 0.300, 0.254

O/N=C/[C@H]1C[C@@H](Cc2ccccn2)C[C@H](O)NO1, C12H17N3O3:

35
O/N=C/[C@H]1C[C@@H](Cc2ccccn2)C[C@H](O)NO1 C12H17N3O3
O -3.3035 -3.4506 0.3667
N -2.0299 -3.0103 0.7506
C -2.1213 -2.0305 1.5547
C -0.8991 -1.4040 2.1592
C 0.4123 -1.6925 1.4250
C 0.8174 -0.6921 0.3356
C -0.2791 -0.4629 -0.7128
C 0.1970 0.3959 -1.8505
C -0.4298 1.6027 -2.1592
C 0.0508 2.3696 -3.2115
C 1.1470 1.9062 -3.9247
C 1.7085 0.6925 -3.5470
N 1.2564 -0.0533 -2.5375
C 1.3950 0.6065 0.9119
C 0.4614 1.4840 1.7197
O 1.1389 2.5631 2.3119
N -0.1581 0.7113 2.8035
O -1.2339 -0.0186 2.2039
H -3.1021 -4.1726 -0.2326
H -3.0910 -1.6386 1.8514
H -0.8153 -1.7654 3.1903
H 1.2146 -1.7295 2.1621
H 0.3282 -2.6870 0.9864
H 1.6466 -1.1561 -0.2033
H -1.1606 -0.0107 -0.2595
H -0.5800 -1.4345 -1.1091
H -1.2821 1.9280 -1.5788
H -0.4202 3.3083 -3.4675
H 1.5603 2.4650 -4.7512
H 2.5635 0.2973 -4.0811
H 2.2286 0.3381 1.5701
H 1.8040 1.2151 0.1031
H -0.3144 1.9273 1.0908
H 1.9291 2.2157 2.7350
H -0.6392 1.3827 3.3945

Rotational constants (GHz): 0.528, 0.296, 0.220

O/N=C/[C@H]1C[C@@H](Cc2ccccn2)C[C@@H](O)NO1, C12H17N3O3:

35
O/N=C/[C@H]1C[C@@H](Cc2ccccn2)C[C@@H](O)NO1 C12H17N3O3
O 3.6200 2.2014 -2.7928
N 3.1230 1.1665 -1.9868
C 1.8964 0.9467 -2.2406
C 1.1782 -0.1095 -1.4642
C 0.1122 0.4949 -0.5553
C -0.9408 -0.5165 -0.0930
C -1.5600 -0.0754 1.2385
C -0.5586 -0.0455 2.3590
C -0.2715 1.1265 3.0567
C 0.6737 1.0975 4.0733
C 1.3050 -0.1042 4.3595
C 0.9554 -1.2227 3.6122
N 0.0485 -1.2076 2.6343
C -2.0576 -0.6796 -1.1258
C -1.6574 -1.2845 -2.4573
O -2.6969 -1.2085 -3.3998
N -0.5005 -0.5829 -3.0234
O 0.6493 -1.1020 -2.3403
H 4.5398 2.2487 -2.5241
H 1.3585 1.5110 -2.9983
H 1.9050 -0.6605 -0.8677
H 0.6369 0.9194 0.3034
H -0.3849 1.3237 -1.0658
H -0.4593 -1.4817 0.0806
H -2.0171 0.9111 1.1256
H -2.3537 -0.7763 1.5058
H -0.7832 2.0438 2.8005
H 0.9136 1.9944 4.6264
H 2.0494 -0.1797 5.1382
H 1.4249 -2.1787 3.8064
H -2.4859 0.3100 -1.3274
H -2.8558 -1.2995 -0.7130
H -1.4256 -2.3460 -2.3462
H -2.9961 -0.2956 -3.4312
H -0.3852 -0.9391 -3.9673

Rotational constants (GHz): 0.482, 0.266, 0.190